Computed enthalpies of isomers (isolated molecules, 298.15 K)

**C5H6FNO2S (±0.8 kJ/mol)**

isomer: ΔH relative to the lowest isomer listed (kJ/mol)
CS[C@@H]1C(=O)NC(=O)[C@@H]1F: 4.6
CS[C@@H]1C(=O)NC(=O)[C@H]1F: 0.0

**C9H9NO2 (±0.9 kJ/mol)**

N#CC/C=C/OCc1ccco1: 2.1
N#CC/C=C\OCc1ccco1: 0.0

**C11H13ClO4S (±3 kJ/mol)**

CS(=O)(=O)CC(=O)C[C@@H](O)c1ccc(Cl)cc1: 55.0
CC[C@@H](C(=O)O)c1cc(Cl)ccc1S(C)(=O)=O: 0.0

**C6H10O3 (±0.8 kJ/mol)**

CO[C@@H](C=O)/C=C/CO: 6.0
CO[C@@H](C=O)/C=C\CO: 0.0